# Bond dissociation enthalpies (computed, isolated molecules, 298.15 K, some bonds left out, ±0.4 kcal/mol)

## NNc1cnncc1Br

{"bond": "N-N", "radicals_formed": "amino radical, [NH2] + [NH]c1cnncc1Br", "bond_dissociation_enthalpy_kcal_per_mol": 58.8}
{"bond": "N-H", "radicals_formed": "N[N]c1cnncc1Br + hydrogen atom, [H]", "bond_dissociation_enthalpy_kcal_per_mol": 79.8}
{"bond": "C-Br", "radicals_formed": "NNc1[c]cnnc1 + bromine atom, [Br]", "bond_dissociation_enthalpy_kcal_per_mol": 81.0}
{"bond": "N-H", "radicals_formed": "[NH]Nc1cnncc1Br + hydrogen atom, [H]", "bond_dissociation_enthalpy_kcal_per_mol": 81.7}
{"bond": "C-N", "radicals_formed": "[NH]N + Brc1[c]cnnc1", "bond_dissociation_enthalpy_kcal_per_mol": 87.4}
{"bond": "C-H", "radicals_formed": "NNc1[c]nncc1Br + hydrogen atom, [H]", "bond_dissociation_enthalpy_kcal_per_mol": 106.9}
{"bond": "C-H", "radicals_formed": "NNc1cnn[c]c1Br + hydrogen atom, [H]", "bond_dissociation_enthalpy_kcal_per_mol": 109.5}

## NNc1cnncn1

{"bond": "N-N", "radicals_formed": "amino radical, [NH2] + [NH]c1cnncn1", "bond_dissociation_enthalpy_kcal_per_mol": 64.7}
{"bond": "N-H", "radicals_formed": "N[N]c1cnncn1 + hydrogen atom, [H]", "bond_dissociation_enthalpy_kcal_per_mol": 75.9}
{"bond": "N-H", "radicals_formed": "[NH]Nc1cnncn1 + hydrogen atom, [H]", "bond_dissociation_enthalpy_kcal_per_mol": 82.8}
{"bond": "C-N", "radicals_formed": "[NH]N + [c]1cnncn1", "bond_dissociation_enthalpy_kcal_per_mol": 87.1}
{"bond": "C-H", "radicals_formed": "NNc1[c]nncn1 + hydrogen atom, [H]", "bond_dissociation_enthalpy_kcal_per_mol": 106.2}
{"bond": "C-H", "radicals_formed": "NNc1cnn[c]n1 + hydrogen atom, [H]", "bond_dissociation_enthalpy_kcal_per_mol": 109.3}

## NNc1cnns1

{"bond": "N-N", "radicals_formed": "amino radical, [NH2] + [NH]c1cnns1", "bond_dissociation_enthalpy_kcal_per_mol": 52.1}
{"bond": "N-H", "radicals_formed": "N[N]c1cnns1 + hydrogen atom, [H]", "bond_dissociation_enthalpy_kcal_per_mol": 72.9}
{"bond": "N-H", "radicals_formed": "[NH]Nc1cnns1 + hydrogen atom, [H]", "bond_dissociation_enthalpy_kcal_per_mol": 81.4}
{"bond": "C-N", "radicals_formed": "[NH]N + [c]1cnns1", "bond_dissociation_enthalpy_kcal_per_mol": 87.3}
{"bond": "C-H", "radicals_formed": "NNc1[c]nns1 + hydrogen atom, [H]", "bond_dissociation_enthalpy_kcal_per_mol": 116.4}

## NNc1cnsc1CO

{"bond": "N-N", "radicals_formed": "amino radical, [NH2] + [NH]c1cnsc1CO", "bond_dissociation_enthalpy_kcal_per_mol": 50.7}
{"bond": "N-H", "radicals_formed": "N[N]c1cnsc1CO + hydrogen atom, [H]", "bond_dissociation_enthalpy_kcal_per_mol": 72.5}
{"bond": "N-H", "radicals_formed": "[NH]Nc1cnsc1CO + hydrogen atom, [H]", "bond_dissociation_enthalpy_kcal_per_mol": 78.0}
{"bond": "C-H", "radicals_formed": "NNc1cnsc1[CH]O + hydrogen atom, [H]", "bond_dissociation_enthalpy_kcal_per_mol": 78.5}
{"bond": "C-O", "radicals_formed": "[CH2]c1sncc1NN + hydroxyl radical, [OH]", "bond_dissociation_enthalpy_kcal_per_mol": 78.7}
{"bond": "C-N", "radicals_formed": "[NH]N + OCc1[c]cns1", "bond_dissociation_enthalpy_kcal_per_mol": 85.5}
{"bond": "C-C", "radicals_formed": "NNc1[c]snc1 + [CH2]O", "bond_dissociation_enthalpy_kcal_per_mol": 104.2}
{"bond": "O-H", "radicals_formed": "NNc1cnsc1C[O] + hydrogen atom, [H]", "bond_dissociation_enthalpy_kcal_per_mol": 106.6}
{"bond": "C-H", "radicals_formed": "NNc1[c]nsc1CO + hydrogen atom, [H]", "bond_dissociation_enthalpy_kcal_per_mol": 110.1}

## NNc1cnsn1

{"bond": "N-N", "radicals_formed": "amino radical, [NH2] + [NH]c1cnsn1", "bond_dissociation_enthalpy_kcal_per_mol": 56.7}
{"bond": "N-H", "radicals_formed": "N[N]c1cnsn1 + hydrogen atom, [H]", "bond_dissociation_enthalpy_kcal_per_mol": 73.7}
{"bond": "N-H", "radicals_formed": "[NH]Nc1cnsn1 + hydrogen atom, [H]", "bond_dissociation_enthalpy_kcal_per_mol": 82.3}
{"bond": "C-N", "radicals_formed": "[NH]N + [c]1cnsn1", "bond_dissociation_enthalpy_kcal_per_mol": 88.0}
{"bond": "C-H", "radicals_formed": "NNc1[c]nsn1 + hydrogen atom, [H]", "bond_dissociation_enthalpy_kcal_per_mol": 112.5}

## NNc1cocn1

{"bond": "N-N", "radicals_formed": "amino radical, [NH2] + [NH]c1cocn1", "bond_dissociation_enthalpy_kcal_per_mol": 51.4}
{"bond": "N-H", "radicals_formed": "N[N]c1cocn1 + hydrogen atom, [H]", "bond_dissociation_enthalpy_kcal_per_mol": 77.4}
{"bond": "N-H", "radicals_formed": "[NH]Nc1cocn1 + hydrogen atom, [H]", "bond_dissociation_enthalpy_kcal_per_mol": 80.8}
{"bond": "C-N", "radicals_formed": "[NH]N + [c]1cocn1", "bond_dissociation_enthalpy_kcal_per_mol": 90.4}
{"bond": "C-H", "radicals_formed": "NNc1[c]ocn1 + hydrogen atom, [H]", "bond_dissociation_enthalpy_kcal_per_mol": 116.7}
{"bond": "C-H", "radicals_formed": "NNc1co[c]n1 + hydrogen atom, [H]", "bond_dissociation_enthalpy_kcal_per_mol": 118.8}

## NNc1conn1

{"bond": "N-N", "radicals_formed": "amino radical, [NH2] + [NH]c1conn1", "bond_dissociation_enthalpy_kcal_per_mol": 51.3}
{"bond": "N-H", "radicals_formed": "N[N]c1conn1 + hydrogen atom, [H]", "bond_dissociation_enthalpy_kcal_per_mol": 76.6}
{"bond": "N-H", "radicals_formed": "[NH]Nc1conn1 + hydrogen atom, [H]", "bond_dissociation_enthalpy_kcal_per_mol": 81.2}
{"bond": "C-N", "radicals_formed": "[NH]N + [c]1conn1", "bond_dissociation_enthalpy_kcal_per_mol": 91.0}

## NNc1csc(Cl)c1

{"bond": "N-N", "radicals_formed": "amino radical, [NH2] + [NH]c1csc(Cl)c1", "bond_dissociation_enthalpy_kcal_per_mol": 52.1}
{"bond": "N-H", "radicals_formed": "N[N]c1csc(Cl)c1 + hydrogen atom, [H]", "bond_dissociation_enthalpy_kcal_per_mol": 74.6}
{"bond": "N-H", "radicals_formed": "[NH]Nc1csc(Cl)c1 + hydrogen atom, [H]", "bond_dissociation_enthalpy_kcal_per_mol": 81.0}
{"bond": "C-N", "radicals_formed": "[NH]N + Clc1c[c]cs1", "bond_dissociation_enthalpy_kcal_per_mol": 85.3}
{"bond": "C-Cl", "radicals_formed": "NNc1c[c]sc1 + chlorine atom, [Cl]", "bond_dissociation_enthalpy_kcal_per_mol": 97.7}
{"bond": "C-H", "radicals_formed": "NNc1[c]sc(Cl)c1 + hydrogen atom, [H]", "bond_dissociation_enthalpy_kcal_per_mol": 113.6}
{"bond": "C-H", "radicals_formed": "NNc1[c]c(Cl)sc1 + hydrogen atom, [H]", "bond_dissociation_enthalpy_kcal_per_mol": 117.4}